Proton affinities of CC(O)CS(C)(=O)=O (calculated, gas phase, 298.15 K, from a machine-learned potential, ±1.9 kJ/mol)

ion formed	atom	proton affinity (kJ/mol)
CC(O)CS(C)(=O)=[OH+]	O	847